Conformers of COC(=O)c1cc(C=O)ccc1-c1ccccc1, calculated (gas phase, atoms numbered as in the SMILES, hydrogens last, ±0.1 kcal/mol):

{"conformer": "1", "shape": "C1-O2-C3-O4 -5°; O2-C3-C5-C6 134°; C6-C7-C8-O9 -179°; C11-C12-C13-C14 -50°", "energy_above_the_lowest_kcal_per_mol": 0.00}
{"conformer": "2", "shape": "C1-O2-C3-O4 5°; O2-C3-C5-C6 -130°; C6-C7-C8-O9 0°; C11-C12-C13-C14 50°", "energy_above_the_lowest_kcal_per_mol": 0.53}
{"conformer": "3", "shape": "C1-O2-C3-O4 -1°; O2-C3-C5-C6 -39°; C6-C7-C8-O9 0°; C11-C12-C13-C14 -51°", "energy_above_the_lowest_kcal_per_mol": 0.99}